**Geometry and vibrations, computed (gas phase, Å, at the energy minimum)**

FC(F)(F)O[C@@H]1C=C1Oc1ccccc1, C10H7F3O2

22
FC(F)(F)O[C@@H]1C=C1Oc1ccccc1
H -3.697 0.771 -0.406
H -4.786 -1.323 0.332
C -3.711 -1.228 0.371
C 2.431 0.355 -0.485
C 1.087 -0.111 -0.221
C -3.099 -0.054 -0.047
H -1.241 1.002 -0.308
H -3.399 -3.196 1.177
C -0.959 -0.983 0.463
O 2.996 1.272 0.478
F 4.798 1.727 -0.751
C -2.932 -2.280 0.844
C -1.714 0.082 -0.003
H 3.213 -0.256 -0.920
F 3.094 3.019 -0.902
H 0.771 1.331 -1.997
C -1.550 -2.162 0.892
C 1.180 0.733 -1.207
F 4.248 2.978 0.916
C 3.765 2.224 -0.057
O 0.428 -0.936 0.577
H -0.924 -2.964 1.256

Harmonic vibrations (cm^-1): 15, 21, 32, 93, 119, 134, 179, 254, 352, 365, 401, 417, 445, 505, 513, 530, 615, 620, 627, 664, 699, 714, 727, 764, 801, 839, 852, 876, 917, 983, 1001, 1004, 1019, 1022, 1045, 1073, 1099, 1103, 1173, 1183, 1186, 1232, 1256, 1296, 1314, 1338, 1353, 1398, 1494, 1529, 1642, 1652, 1846, 3149, 3190, 3198, 3210, 3217, 3229, 3311
Zero-point energy: 400 kJ/mol
Entropy at 298.15 K (vibrations below 60 cm^-1 counted as 60): 472.5 J/(mol K)
Rotational constants (GHz): 2.063, 0.224, 0.215

CCC[C@@](C)(SC)[C@@H]1CCC[C@@]1(OC)OCc1ccccc1, C19H30O2S

52
CCC[C@@](C)(SC)[C@@H]1CCC[C@@]1(OC)OCc1ccccc1
H 1.981 1.530 -3.542
C -2.774 1.490 0.728
C -0.201 -1.613 2.521
C -1.140 -0.749 -2.899
C -1.467 1.972 0.669
C -2.774 1.725 3.129
C -1.466 -1.899 -0.837
H -2.117 -2.037 0.025
O 0.903 0.447 -2.229
H -3.278 1.622 4.080
H -0.717 -0.200 0.246
H 0.469 -0.862 2.936
C 0.973 -1.428 -0.068
H 0.327 2.022 -0.506
O -1.203 1.210 -1.643
C -1.474 2.214 3.076
H -2.996 -0.713 -1.825
H -0.498 -2.293 3.316
C -3.422 1.364 1.951
H 2.047 0.393 -0.356
C 3.961 0.506 1.595
H -0.961 2.492 3.986
H -2.696 -2.262 -2.613
H -4.433 0.981 1.986
C -2.223 -1.437 -2.083
C 0.962 1.164 -3.452
C 1.691 -2.267 -1.125
H 1.303 0.257 1.222
H -0.938 3.117 -1.054
C -0.824 2.333 1.851
H 0.737 0.518 -4.302
H 1.027 -3.020 -1.549
S 0.617 -2.633 1.281
H 3.817 -1.206 0.307
C -0.373 -0.841 -0.562
H 0.195 2.697 1.815
H 2.541 -2.788 -0.689
H 4.921 0.225 2.025
H 3.383 1.012 2.371
H 2.045 -1.621 -1.925
H 4.148 1.229 0.799
H -3.268 1.198 -0.189
H -1.094 -1.128 2.128
C -0.387 0.058 -1.847
H 3.053 -1.431 1.865
H -1.001 -2.865 -1.030
C 3.209 -0.707 1.064
C -0.751 2.119 -0.652
C 1.869 -0.299 0.467
H -1.518 -0.115 -3.698
H 0.269 2.006 -3.448
H -0.452 -1.487 -3.318

Harmonic vibrations (cm^-1): 21, 31, 39, 41, 54, 61, 79, 90, 100, 129, 152, 156, 179, 192, 193, 211, 226, 238, 244, 259, 280, 287, 296, 308, 322, 334, 359, 369, 409, 412, 445, 467, 480, 554, 572, 591, 614, 627, 666, 681, 710, 734, 740, 752, 757, 817, 850, 860, 864, 876, 894, 912, 923, 940, 950, 965, 971, 978, 991, 998, 1006, 1017, 1029, 1043, 1048, 1049, 1065, 1075, 1084, 1098, 1104, 1120, 1150, 1165, 1172, 1176, 1185, 1188, 1194, 1201, 1229, 1232, 1233, 1245, 1278, 1281, 1303, 1321, 1322, 1329, 1337, 1345, 1348, 1352, 1354, 1363, 1388, 1397, 1400, 1411, 1414, 1472, 1475, 1480, 1484, 1486, 1488, 1496, 1500, 1503, 1505, 1506, 1507, 1511, 1514, 1520, 1523, 1532, 1632, 1653, 3017, 3028, 3029, 3035, 3037, 3042, 3044, 3047, 3060, 3065, 3076, 3082, 3092, 3099, 3100, 3106, 3110, 3111, 3116, 3118, 3122, 3124, 3134, 3139, 3143, 3164, 3180, 3189, 3198, 3207
Zero-point energy: 1203 kJ/mol
Entropy at 298.15 K (vibrations below 60 cm^-1 counted as 60): 679.9 J/(mol K)
Rotational constants (GHz): 0.291, 0.246, 0.201

CCC[C@@](C)(SC)[C@H]1CCC[C@@]1(OC)OCc1ccccc1, C19H30O2S

52
CCC[C@@](C)(SC)[C@H]1CCC[C@@]1(OC)OCc1ccccc1
H -2.886 3.980 -1.149
C -4.768 1.168 -0.975
H -0.539 -1.178 -2.341
H -0.523 -2.078 2.484
C 1.321 -2.924 0.727
H -4.934 2.980 -2.115
H -1.919 -2.723 1.584
H 0.905 3.295 -1.401
C 1.901 -0.465 0.149
H 2.544 3.878 -1.691
H 1.846 2.644 -2.738
H 3.621 0.798 3.309
C -0.862 -2.471 1.524
C 2.443 1.901 -0.791
C 0.022 -3.631 1.095
C 3.623 0.422 2.287
H -5.662 0.728 -1.394
H -1.566 2.721 0.523
H 4.040 -0.243 -0.221
C -4.359 2.433 -1.381
H -0.413 -4.121 0.222
H 4.220 -0.485 2.252
H -2.540 -0.649 1.811
H 2.505 2.280 0.231
O -0.753 -0.091 0.901
H 3.220 -1.414 -1.248
H 1.983 -3.534 0.115
C -3.205 2.994 -0.839
C -0.598 -1.409 0.453
H -4.323 -0.533 0.260
H -1.786 0.858 2.350
H 0.519 1.007 -0.584
H -1.431 0.133 -1.535
O -1.518 -1.714 -0.579
S 1.884 0.128 1.902
C 0.889 -1.632 0.006
H -2.312 -1.174 -2.344
H 1.517 0.265 -1.825
H 1.852 -2.656 1.643
C -4.021 0.463 -0.037
H 3.595 -1.818 0.429
C -1.430 -0.933 -1.758
C -2.866 1.016 0.507
C -2.466 2.290 0.103
H 3.456 1.636 -1.100
C 1.532 0.680 -0.809
C 1.908 2.994 -1.707
C 3.276 -1.015 -0.232
C -2.015 0.245 1.478
H 4.062 1.180 1.642
H 0.856 -1.845 -1.065
H 0.154 -4.379 1.875

Harmonic vibrations (cm^-1): 10, 32, 42, 52, 62, 76, 77, 100, 116, 145, 148, 168, 181, 205, 217, 220, 239, 247, 261, 272, 284, 296, 312, 330, 344, 355, 360, 367, 408, 410, 427, 475, 502, 553, 565, 600, 609, 628, 633, 674, 710, 735, 740, 758, 771, 832, 860, 866, 876, 877, 894, 927, 932, 959, 960, 970, 971, 983, 988, 996, 1001, 1006, 1019, 1026, 1042, 1049, 1056, 1066, 1089, 1094, 1107, 1122, 1154, 1159, 1172, 1179, 1183, 1190, 1197, 1206, 1216, 1230, 1236, 1242, 1282, 1283, 1294, 1314, 1323, 1336, 1339, 1343, 1352, 1356, 1360, 1365, 1369, 1397, 1404, 1411, 1415, 1474, 1475, 1480, 1484, 1489, 1491, 1495, 1500, 1502, 1502, 1506, 1506, 1510, 1514, 1517, 1522, 1533, 1634, 1654, 2993, 3023, 3029, 3033, 3035, 3040, 3044, 3047, 3051, 3054, 3056, 3073, 3100, 3102, 3102, 3110, 3110, 3112, 3116, 3117, 3127, 3130, 3137, 3141, 3146, 3168, 3175, 3185, 3194, 3205
Zero-point energy: 1204 kJ/mol
Entropy at 298.15 K (vibrations below 60 cm^-1 counted as 60): 669.9 J/(mol K)
Rotational constants (GHz): 0.373, 0.203, 0.161

OC[C@@H]1CC[C@@H](c2ccc(F)cc2)C1, C12H15FO

29
OC[C@@H]1CC[C@@H](c2ccc(F)cc2)C1
H 1.448 -0.145 0.487
H -0.214 -1.739 1.020
H -1.469 -0.862 0.171
C 0.691 1.883 1.844
H -1.912 1.412 -0.258
H 0.801 3.445 3.338
C -1.017 3.498 2.221
H -2.760 3.378 0.992
H 1.662 1.473 2.089
C 0.363 -3.339 -0.887
C 0.470 0.109 0.069
H 0.800 -1.196 -3.023
C 0.663 0.326 -1.435
O 0.645 -3.972 -2.128
H -0.252 0.739 -1.867
C -0.419 -1.150 0.125
H -0.398 -3.897 -0.333
C -0.059 1.295 0.828
H 1.908 -1.412 -1.678
H 0.944 -4.866 -1.954
C -1.308 1.846 0.528
F -1.485 4.563 2.895
H -1.040 -2.024 -1.768
C 0.897 -1.091 -1.945
H 1.477 1.015 -1.658
C 0.223 2.988 2.550
H 1.265 -3.284 -0.267
C -0.128 -1.940 -1.174
C -1.796 2.948 1.218

Harmonic vibrations (cm^-1): 10, 42, 70, 126, 130, 184, 235, 249, 263, 271, 392, 406, 422, 424, 448, 512, 540, 570, 626, 648, 733, 775, 816, 829, 848, 850, 884, 910, 940, 952, 973, 977, 988, 1026, 1034, 1050, 1091, 1106, 1111, 1125, 1177, 1183, 1199, 1227, 1250, 1260, 1265, 1284, 1290, 1301, 1321, 1328, 1330, 1340, 1342, 1383, 1393, 1453, 1456, 1492, 1497, 1509, 1525, 1553, 1643, 1659, 2986, 3022, 3029, 3030, 3038, 3047, 3058, 3096, 3101, 3120, 3178, 3178, 3214, 3215, 3861
Zero-point energy: 648 kJ/mol
Entropy at 298.15 K (vibrations below 60 cm^-1 counted as 60): 468.3 J/(mol K)
Rotational constants (GHz): 2.496, 0.255, 0.254

OC[C@@H]1CC[C@H](c2ccc(F)cc2)C1, C12H15FO

29
OC[C@@H]1CC[C@H](c2ccc(F)cc2)C1
C -1.221 -1.652 -0.665
H 1.288 -0.875 -2.787
O 1.719 1.048 3.520
H -2.493 -3.390 -0.846
H -0.278 1.468 3.120
C 0.928 1.661 1.367
H 1.170 0.720 -1.153
C -0.153 -0.929 -1.203
H -1.644 1.030 -0.060
H 1.930 2.019 1.127
H 0.805 2.874 3.135
C 0.330 0.343 -0.562
C -1.668 -2.826 -1.256
C 0.458 -1.420 -2.355
C -0.121 2.455 0.548
C 0.027 -2.595 -2.964
H 1.713 -0.361 1.001
F -1.459 -4.413 -2.976
C -0.720 1.456 -0.455
H 0.499 -2.978 -3.857
H -0.891 2.879 1.194
H -1.715 -1.299 0.230
H 0.352 3.289 0.032
C -1.032 -3.276 -2.399
H 1.590 1.132 4.465
C 0.727 1.818 2.855
H 0.020 -0.297 1.473
C 0.795 0.211 0.891
H -0.956 1.905 -1.419

Harmonic vibrations (cm^-1): 10, 36, 74, 87, 121, 193, 230, 233, 263, 286, 396, 401, 414, 424, 447, 513, 541, 564, 632, 646, 733, 769, 816, 829, 848, 864, 869, 914, 938, 953, 973, 977, 989, 1024, 1034, 1064, 1086, 1101, 1111, 1135, 1177, 1194, 1203, 1231, 1254, 1258, 1264, 1268, 1288, 1303, 1321, 1325, 1333, 1342, 1344, 1388, 1393, 1453, 1457, 1490, 1496, 1514, 1525, 1553, 1643, 1660, 2985, 3017, 3027, 3029, 3043, 3052, 3055, 3091, 3109, 3118, 3179, 3181, 3214, 3214, 3858
Zero-point energy: 648 kJ/mol
Entropy at 298.15 K (vibrations below 60 cm^-1 counted as 60): 472.2 J/(mol K)
Rotational constants (GHz): 1.774, 0.282, 0.270